Calculated isomers (gas phase, 298.15 K)

**C6H14N2S (±1.7 kJ/mol)**

{"isomer": "NCN1CCC(S)CC1", "delta_h_relative_to_the_lowest_isomer_listed_kj_per_mol": 23.0}
{"isomer": "CSC1CCN(N)CC1", "delta_h_relative_to_the_lowest_isomer_listed_kj_per_mol": 99.7}
{"isomer": "NCC1CCN(S)CC1", "delta_h_relative_to_the_lowest_isomer_listed_kj_per_mol": 51.4}
{"isomer": "CCN1CCN(S)CC1", "delta_h_relative_to_the_lowest_isomer_listed_kj_per_mol": 88.6}
{"isomer": "CSN1CCC(N)CC1", "delta_h_relative_to_the_lowest_isomer_listed_kj_per_mol": 57.2}
{"isomer": "NC[C@@H]1CCC[C@H](S)N1", "delta_h_relative_to_the_lowest_isomer_listed_kj_per_mol": 0.6}
{"isomer": "CSN1CCN(C)CC1", "delta_h_relative_to_the_lowest_isomer_listed_kj_per_mol": 99.6}
{"isomer": "CS[C@@H]1CCC[C@H](N)N1", "delta_h_relative_to_the_lowest_isomer_listed_kj_per_mol": 0.0}

**C12H15NO (±3 kJ/mol)**

{"isomer": "CO/C=C/[C@@H]1C[C@@H]1c1ccc(N)cc1", "delta_h_relative_to_the_lowest_isomer_listed_kj_per_mol": 241.8}
{"isomer": "c1cc([C@@H]2CC[C@H]([C@H]3CO3)C2)ccn1", "delta_h_relative_to_the_lowest_isomer_listed_kj_per_mol": 200.5}
{"isomer": "Nc1ccc([C@@H]2CC[C@H](C=O)C2)cc1", "delta_h_relative_to_the_lowest_isomer_listed_kj_per_mol": 79.6}
{"isomer": "N#CC[C@H]1CC[C@H](c2ccco2)CC1", "delta_h_relative_to_the_lowest_isomer_listed_kj_per_mol": 119.1}
{"isomer": "COC[C@@H]1C[C@H]1/C=C\\c1ccncc1", "delta_h_relative_to_the_lowest_isomer_listed_kj_per_mol": 272.0}
{"isomer": "CC(=O)N[C@@H]1C[C@H]1c1ccc(C)cc1", "delta_h_relative_to_the_lowest_isomer_listed_kj_per_mol": 97.6}
{"isomer": "NC(=O)[C@@H]1CC[C@H](c2ccccc2)C1", "delta_h_relative_to_the_lowest_isomer_listed_kj_per_mol": 3.2}
{"isomer": "CC(=O)[C@@H]1CC[C@H](c2ccncc2)C1", "delta_h_relative_to_the_lowest_isomer_listed_kj_per_mol": 76.3}
{"isomer": "COc1ccc([C@@H]2C[C@H]2/C=C\\N)cc1", "delta_h_relative_to_the_lowest_isomer_listed_kj_per_mol": 238.6}
{"isomer": "COc1ccc([C@@H]2C[N@@]2C2CC2)cc1", "delta_h_relative_to_the_lowest_isomer_listed_kj_per_mol": 325.7}
{"isomer": "NC(=O)[C@@H]1CCC[C@H]1c1ccccc1", "delta_h_relative_to_the_lowest_isomer_listed_kj_per_mol": 0.0}
{"isomer": "NC[C@@H]1C[C@H]1/C=C\\Oc1ccccc1", "delta_h_relative_to_the_lowest_isomer_listed_kj_per_mol": 255.7}

**C15H15N (±1.1 kJ/mol)**

{"isomer": "Cc1ccc(C/C=C\\c2ccncc2)cc1", "delta_h_relative_to_the_lowest_isomer_listed_kj_per_mol": 9.8}
{"isomer": "Cc1ccc(C/C=C/c2ccncc2)cc1", "delta_h_relative_to_the_lowest_isomer_listed_kj_per_mol": 0.0}

**C4H8N2O3S (±0.8 kJ/mol)**

{"isomer": "C[S@@](=O)C[C@@H](N=O)C(N)=O", "delta_h_relative_to_the_lowest_isomer_listed_kj_per_mol": 4.9}
{"isomer": "C[S@@](=O)C[C@H](N=O)C(N)=O", "delta_h_relative_to_the_lowest_isomer_listed_kj_per_mol": 0.0}

**C13H16 (±1 kJ/mol)**

{"isomer": "c1ccc2c(c1)CC[C@@H]1CCC[C@H]21", "delta_h_relative_to_the_lowest_isomer_listed_kj_per_mol": 0.0}
{"isomer": "c1ccc2c(c1)CC[C@@H]1CCC[C@@H]21", "delta_h_relative_to_the_lowest_isomer_listed_kj_per_mol": 7.3}

**C6H9F4N (±0.9 kJ/mol)**

{"isomer": "F[C@@H]1CCC[C@H](C(F)(F)F)N1", "delta_h_relative_to_the_lowest_isomer_listed_kj_per_mol": 11.1}
{"isomer": "F[C@@H]1CCC[C@@H](C(F)(F)F)N1", "delta_h_relative_to_the_lowest_isomer_listed_kj_per_mol": 0.0}

**C12H24N2 (±3 kJ/mol)**

{"isomer": "CC(C)[C@@H]1CC[C@H]2CCNCC[C@@H]2N1", "delta_h_relative_to_the_lowest_isomer_listed_kj_per_mol": 0.0}
{"isomer": "C[C@@H]1NCCC[C@H]2CCCCC[C@H]2N1", "delta_h_relative_to_the_lowest_isomer_listed_kj_per_mol": 24.2}
{"isomer": "C1CCC[C@@H]2NCCCNC[C@@H]2CC1", "delta_h_relative_to_the_lowest_isomer_listed_kj_per_mol": 68.9}
{"isomer": "CCC[C@@H]1C[C@@]2(CN)CC[C@H](N)C[C@@H]12", "delta_h_relative_to_the_lowest_isomer_listed_kj_per_mol": 25.3}

**C10H9ClO2 (±1 kJ/mol)**

{"isomer": "C=C/C=C(\\C(=O)CCl)c1ccco1", "delta_h_relative_to_the_lowest_isomer_listed_kj_per_mol": 4.4}
{"isomer": "C=C/C=C(/C(=O)CCl)c1ccco1", "delta_h_relative_to_the_lowest_isomer_listed_kj_per_mol": 0.0}